Relaxed molecules: calculated positions (Å); atoms in no particular order

Positions:
C1 1.193 0.911 -1.869
H2 -1.388 -1.511 0.252
Si3 0.061 1.125 -0.403
H4 -1.944 0.201 -1.544
H5 1.397 -0.487 1.125
C6 0.431 2.709 0.506
C7 -1.731 1.060 -0.906
H8 0.995 -0.029 -2.387
N9 0.816 -4.243 -0.585
H10 1.059 1.722 -2.585
H11 -0.190 2.792 1.398
H12 0.813 -2.596 2.109
H13 1.476 2.753 0.816
C14 0.379 -0.298 0.784
C15 -0.010 -2.773 1.418
H16 2.241 0.910 -1.564
C17 0.456 -3.611 0.312
H18 -0.796 -3.303 1.956
O19 -0.588 -0.426 1.878
H20 0.234 3.577 -0.126
H21 -2.003 1.958 -1.462
H22 -2.375 1.005 -0.027
C23 -0.525 -1.449 0.906

Bonds of each atom but hydrogen, with their lengths:
C1: Si3 1.865, H8 1.091, H10 1.090, H16 1.091
Si3: C1 1.865, C6 1.863, C7 1.862, C14 1.880
C6: Si3 1.863, H11 1.090, H13 1.091, H20 1.092
C7: Si3 1.862, H4 1.091, H21 1.091, H22 1.091
N9: C17 1.155
C14: Si3 1.880, H5 1.090, O19 1.466, C23 1.469
C15: H12 1.089, C17 1.464, H18 1.090, C23 1.510
C17: N9 1.155, C15 1.464
O19: C14 1.466, C23 1.413
C23: H2 1.085, C14 1.469, C15 1.510, O19 1.413

Triple bond: N9#C17

SMILES: C[Si](C)(C)[C@H]1O[C@@H]1CC#N

Atoms in the order of the SMILES: C1, Si3, C6, C7, C14, O19, C23, C15, C17, N9


Positions:
H1 0.172 0.599 2.358
H2 0.991 -2.092 -2.247
H3 2.129 0.104 -0.023
C4 0.534 -1.306 -1.677
C5 1.159 1.921 0.202
C6 -1.382 -1.141 0.218
H7 0.032 0.832 -2.153
H8 -1.300 -2.153 0.617
O9 -0.053 -0.251 1.974
N10 0.737 2.741 0.899
H11 -2.125 -0.304 2.050
C12 -1.315 -0.124 1.338
H13 -2.354 -1.059 -0.274
C14 1.640 0.840 -0.661
H15 -1.435 0.880 0.926
C16 0.501 0.174 -1.425
H17 2.383 1.248 -1.346
C18 -0.315 -0.909 -0.781

Bonds of each atom but hydrogen, with their lengths:
C4: H2 1.073, C16 1.502, C18 1.297
C5: N10 1.156, C14 1.464
C6: H8 1.091, C12 1.514, H13 1.093, C18 1.480
O9: H1 0.959, C12 1.419
N10: C5 1.156
C12: C6 1.514, O9 1.419, H11 1.093, H15 1.092
C14: H3 1.090, C5 1.464, C16 1.525, H17 1.090
C16: C4 1.502, H7 1.088, C14 1.525, C18 1.501
C18: C4 1.297, C6 1.480, C16 1.501

Double bond: C4=C18
Triple bond: C5#N10

SMILES: N#CC[C@H]1C=C1CCO

Atoms in the order of the SMILES: N10, C5, C14, C16, C4, C18, C6, C12, O9